Enthalpies of isomers, calculated (isolated molecules, 298.15 K)

**C7H8F3NO (±0.5 kcal/mol)**

| isomer | enthalpy above the lowest of these (kcal/mol) |
| --- | --- |
| N#C[C@H]1CCC[C@@H]1OC(F)(F)F | 0.0 |
| CCc1ccc(OC(F)(F)F)[nH]1 | 3.0 |
| CCOc1cc(C(F)(F)F)c[nH]1 | 7.3 |

**C14H18O2 (±0.3 kcal/mol)**

| isomer | enthalpy above the lowest of these (kcal/mol) |
| --- | --- |
| Cc1ccc([C@H]2COC(=O)[C@@H]2C(C)C)cc1 | 0.0 |
| Cc1ccc([C@H]2COC(=O)[C@H]2C(C)C)cc1 | 1.5 |

**C7H6ClNOS (±0.2 kcal/mol)**

| isomer | enthalpy above the lowest of these (kcal/mol) |
| --- | --- |
| O=C(Cc1cccs1)/N=C\Cl | 0.0 |
| O=C(Cc1cccs1)/N=C/Cl | 1.0 |